Calculated bonds broken and formed (isolated molecules, 298.15 K, bond dissociation enthalpies in kJ/mol, ±2 kJ/mol)

O=[N+]([O-])c1cccs1 (2-nitrothiophene) + Br (hydrogen bromide) -> O=[N+]([O-])c1sccc1Br + [H][H] (hydrogen)
Broken: C-H in O=[N+]([O-])c1cccs1 (2-nitrothiophene) 495.4, Br-H in Br (hydrogen bromide) 364.7
Formed: C-Br in O=[N+]([O-])c1sccc1Br 344.2, H-H in [H][H] (hydrogen) 435.4
ΔH = 860.1 - 779.6 = 80.5 kJ/mol